Computed bonds broken and formed (gas phase, 298.15 K, bond dissociation enthalpies in kJ/mol, ±2 kJ/mol)

NC(=S)Cc1ccncc1 + ammonia (N) -> NCc1ccncc1 + NC=S
Broken: C-C in NC(=S)Cc1ccncc1 307, N-H in ammonia (N) 449
Formed: C-N in NCc1ccncc1 310, C-H in NC=S 386
ΔH = 756 - 696 = 60 kJ/mol

COC(=O)CC=NCN(C)C + hydrogen bromide (Br) -> COC(=O)CC=NCBr + dimethylamine (CNC)
Broken: C-N in COC(=O)CC=NCN(C)C 293, Br-H in hydrogen bromide (Br) 365
Formed: C-Br in COC(=O)CC=NCBr 243, N-H in dimethylamine (CNC) 393
ΔH = 658 - 636 = 22 kJ/mol

CC(=O)OC(O)C=CC(=O)Oc1ccccc1 + chlorine (ClCl) -> O=C(C=CC(O)OC(=O)CCl)Oc1ccccc1 + hydrogen chloride (Cl)
Broken: C-H in CC(=O)OC(O)C=CC(=O)Oc1ccccc1 412, Cl-Cl in chlorine (ClCl) 242
Formed: C-Cl in O=C(C=CC(O)OC(=O)CCl)Oc1ccccc1 317, H-Cl in hydrogen chloride (Cl) 431
ΔH = 654 - 748 = -94 kJ/mol